# Heats of reaction (calculated, gas phase, 298.15 K, from a machine-learned potential, ±3 kJ/mol)

reaction: type | ΔH (kJ/mol) | Gibbs energy of reaction (kJ/mol)
- CC(N)(C#N)c1ccco1 + nitric acid, O[N+](=O)[O-] = CC(N)(C#N)c1cc([N+](=O)[O-])co1 + water, O: nitration of the aromatic ring with nitric acid | -110 | -104
- CC(N)(C#N)c1ccco1 + water, O = CC(N)(C(N)=O)c1ccco1: addition of water to the C≡N bond | -90 | -41
- CC(N)(C#N)c1ccco1 + chlorine, ClCl = N#CC(N)(CCl)c1ccco1 + hydrogen chloride, Cl: chlorination of a saturated carbon | -112 | -109
- CC(N)(C#N)c1ccco1 + nitric acid, O[N+](=O)[O-] = CC(N)(C#N)c1occc1[N+](=O)[O-] + water, O: nitration of the aromatic ring with nitric acid | -105 | -96
- C=CCC(O)C(C)=O + methylamine, CN = C=CCC(O)C(C)=NC + water, O: imine formation with methylamine | -5 | -2
- C=CCC(O)C(C)=O = C=CC=CC(C)=O + water, O: loss of water | 27 | -21
- C=CCC(O)C(C)=O + water, O = CC(=O)C(O)CCCO: addition of water to the C=C bond | -36 | 10
- C=CCC(O)C(C)=O + bromine, BrBr = CC(=O)C(O)CC(Br)CBr: addition of bromine to the C=C bond | -120 | -71
- O=C1CC(F)CN1O + chlorine, ClCl = O=C1CC(F)C(Cl)N1O + hydrogen chloride, Cl: chlorination of a saturated carbon | -127 | -125
- O=C1CC(F)CN1O + chlorine, ClCl = O=C1C(Cl)C(F)CN1O + hydrogen chloride, Cl: chlorination of a saturated carbon | -104 | -102
- FCc1cc(-c2cccs2)no1 + nitric acid, O[N+](=O)[O-] = O=[N+]([O-])c1csc(-c2cc(CF)on2)c1 + water, O: nitration of the aromatic ring with nitric acid | -119 | -113
- FCc1cc(-c2cccs2)no1 + chlorine, ClCl = FCc1cc(-c2sccc2Cl)no1 + hydrogen chloride, Cl: chlorination of the aromatic ring | -113 | -110
- FCc1cc(-c2cccs2)no1 + nitric acid, O[N+](=O)[O-] = O=[N+]([O-])c1c(-c2cccs2)noc1CF + water, O: nitration of the aromatic ring with nitric acid | -85 | -77
- FCc1cc(-c2cccs2)no1 + methane, C = fluoromethane, CF + Cc1cc(-c2cccs2)no1: exchange of groups with methane | 2 | -3
- CCc1cocc1S + chlorine, ClCl = CC(Cl)c1cocc1S + hydrogen chloride, Cl: chlorination of a saturated carbon | -134 | -128
- CCc1cocc1S + nitric acid, O[N+](=O)[O-] = CCc1c(S)coc1[N+](=O)[O-] + water, O: nitration of the aromatic ring with nitric acid | -115 | -107
- CCc1cocc1S + methane, C = ethane, CC + Cc1cocc1S: exchange of groups with methane | 10 | 6
- CCc1cocc1S + nitric acid, O[N+](=O)[O-] = CCc1coc([N+](=O)[O-])c1S + water, O: nitration of the aromatic ring with nitric acid | -121 | -111
- C=CCOC(=O)NCC(C)(C)C + 1,3-butadiene, C=CC=C = CC(C)(C)CNC(=O)OCC1CC=CCC1: Diels-Alder reaction with 1,3-butadiene | -172 | -107
- C=CCOC(=O)NCC(C)(C)C + hydrogen chloride, Cl = CC(Cl)COC(=O)NCC(C)(C)C: addition of hydrogen chloride to the C=C bond | -77 | -30
- C=CCOC(=O)NCC(C)(C)C + hydrogen, [H][H] = CCCOC(=O)NCC(C)(C)C: hydrogenation of the C=C bond | -132 | -95
- C=CCOC(=O)NCC(C)(C)C + water, O = allyl alcohol, C=CCO + CC(C)(C)CNC(=O)O: hydrolysis of the C(=O)-O bond | 14 | 6